Conformers of OCCc1ccc2ccc(O)cc2c1, computed (gas phase, atoms numbered as in the SMILES, hydrogens last, ±0.004 eV)

| conformer | shape | ΔE (eV) |
| --- | --- | --- |
| 1 | H15-O1-C2-C3 -56°; O1-C2-C3-C4 63°; C2-C3-C4-C5 81°; C9-C10-O11-H24 -180° | 0.000 |
| 2 | H15-O1-C2-C3 -56°; O1-C2-C3-C4 63°; C2-C3-C4-C5 79°; C9-C10-O11-H24 0° | 0.025 |
| 3 | H15-O1-C2-C3 178°; O1-C2-C3-C4 178°; C2-C3-C4-C5 -85°; C9-C10-O11-H24 179° | 0.064 |
| 4 | H15-O1-C2-C3 -172°; O1-C2-C3-C4 69°; C2-C3-C4-C5 -77°; C9-C10-O11-H24 -180° | 0.080 |
| 5 | H15-O1-C2-C3 179°; O1-C2-C3-C4 178°; C2-C3-C4-C5 -81°; C9-C10-O11-H24 0° | 0.087 |